Computed conformers of COC(=O)[C@@]1(N)Oc2scnc2C[C@H]1C#N (gas phase, atoms numbered as in the SMILES, hydrogens last, ±0.4 kJ/mol):

| conformer | shape | energy above the lowest (kJ/mol) |
| --- | --- | --- |
| 1 | C1-O2-C3-O4 1°; O2-C3-C5-N6 -65°; C3-C5-N6-H20 57° | 0.0 |
| 2 | C1-O2-C3-O4 -1°; O2-C3-C5-N6 -60°; C3-C5-N6-H20 58° | 0.5 |
| 3 | C1-O2-C3-O4 0°; O2-C3-C5-N6 158°; C3-C5-N6-H20 162° | 0.8 |
| 4 | C1-O2-C3-O4 2°; O2-C3-C5-N6 109°; C3-C5-N6-H20 177° | 1.8 |
| 5 | C1-O2-C3-O4 2°; O2-C3-C5-N6 -132°; C3-C5-N6-H20 71° | 6.6 |